## Enthalpies of isomers (computed, isolated molecules, 298.15 K)

### C13H20BCl2N3O4 (±0.3 kcal/mol)

isomer: ΔH relative to the lowest isomer listed (kcal/mol)
O=C(n1ccnc1)[C@@](O)(Cl)NC[C@@H]1CCC[C@H](B(O)O)C[C@H]1Cl: 0.6
O=C(n1ccnc1)[C@@](O)(Cl)NC[C@@H]1CCC[C@@H](B(O)O)C[C@@H]1Cl: 0.7
O=C(n1ccnc1)[C@@](O)(Cl)NC[C@@H]1CCC[C@H](B(O)O)C[C@@H]1Cl: 1.0
O=C(n1ccnc1)[C@@](O)(Cl)NC[C@@H]1CCC[C@@H](B(O)O)C[C@H]1Cl: 0.0

### C11H10ClFO2 (±0.2 kcal/mol)

O=C(/C=C\c1ccc(F)cc1)OCCCl: 4.9
O=C(/C=C/c1ccc(F)cc1)OCCCl: 0.0

### C10H13NO2 (±0.6 kcal/mol)

COC(=O)CCc1cccc(N)c1: 0.0
CC(=O)O[C@@H](CN)c1ccccc1: 2.3
C/N=C(/CCO)Oc1ccccc1: 26.9

### C9H12O5 (±0.2 kcal/mol)

O=C(O)CC[C@@H](O)[C@H](O)c1ccco1: 0.4
O=C(O)CC[C@@H](O)[C@@H](O)c1ccco1: 0.0

### C8H7FO (±0.2 kcal/mol)

C#C/C(=C/C=C)C(=O)CF: 2.7
C#C/C(=C\C=C)C(=O)CF: 0.0

### C7H11F3O2 (±0.2 kcal/mol)

CCO[C@@H]1CC[C@@H]1OC(F)(F)F: 3.5
CCO[C@@H]1CC[C@H]1OC(F)(F)F: 0.0

### C8H17NO2 (±0.2 kcal/mol)

CC(C)(C)C[C@@](N)(O)[C@H]1CO1: 0.0
CC(C)(C)C[C@@](N)(O)[C@@H]1CO1: 0.5

### C15H26BrNO (±0.3 kcal/mol)

CC[C@@]12CCCCC[C@@H]1[C@H](C)C[C@@H](Br)[C@@H]2/C=N\O: 0.5
CC[C@@]12CCCCC[C@@H]1[C@H](C)C[C@@H](Br)[C@H]2/C=N\O: 0.5
CC[C@@]12CCCCC[C@H]1[C@@H](C)C[C@@H](Br)[C@@H]2/C=N\O: 3.4
CC[C@@]12CCCCC[C@@H]1[C@@H](C)C[C@H](Br)[C@H]2/C=N/O: 0.0